## Conformers (computed, gas phase, atoms numbered as in the SMILES, hydrogens last, machine-learned potential, ±0.4 kJ/mol)

### CC(=O)[C@H]1CCC[C@@H]2[C@H]3COCC[C@H]3CC[C@H]21

| conformer | shape | ΔE (kJ/mol) |
| --- | --- | --- |
| 1 | C1-C2-C4-C5 88° | 0.00 |
| 2 | C1-C2-C4-C5 -51° | 4.32 |
| 3 | C1-C2-C4-C5 158° | 5.10 |
| 4 | C1-C2-C4-C5 -30° | 9.81 |

### CC(=O)[C@H]1CCC[C@H]2CC[C@@](C(C)C)(S(=O)(=O)CS)N[C@H]21

| conformer | shape | ΔE (kJ/mol) |
| --- | --- | --- |
| 1 | C1-C2-C4-C5 57°; C10-C11-C12-C13 46°; C10-C11-S15-O16 -87°; C11-S15-C18-S19 -176°; S15-C18-S19-H46 58°; hydrogen bond N20-H···O3 2.10 Å | 0.00 |
| 2 | C1-C2-C4-C5 161°; C10-C11-C12-C13 -29°; C10-C11-S15-O16 69°; C11-S15-C18-S19 -172°; S15-C18-S19-H46 62°; C2 on C4 equatorial; C9 on C8 equatorial; N20 on C21 axial; C7 on C8 axial; C12 on C11 axial; S15 on C11 equatorial; C4 on C21 equatorial; hydrogen bond N20-H···O16 2.23 Å | 0.26 |
| 3 | C1-C2-C4-C5 -14°; C10-C11-C12-C13 -31°; C10-C11-S15-O16 -52°; C11-S15-C18-S19 82°; S15-C18-S19-H46 -66°; C2 on C4 equatorial; C9 on C8 equatorial; N20 on C21 axial; C7 on C8 axial; C12 on C11 axial; S15 on C11 equatorial; C4 on C21 equatorial | 1.22 |
| 4 | C1-C2-C4-C5 152°; C10-C11-C12-C13 53°; C10-C11-S15-O16 168°; C11-S15-C18-S19 -88°; S15-C18-S19-H46 -51° | 2.68 |
| 5 | C1-C2-C4-C5 57°; C10-C11-C12-C13 -64°; C10-C11-S15-O16 37°; C11-S15-C18-S19 172°; S15-C18-S19-H46 -56°; hydrogen bond N20-H···O3 2.19 Å | 7.81 |

### CC(=O)[C@H]1CCC[C@H]2CC[C@@](C(C)C)(S(=O)(=O)CS)N[C@@H]21

| conformer | shape | ΔE (kJ/mol) |
| --- | --- | --- |
| 1 | C1-C2-C4-C5 62°; C10-C11-C12-C13 170°; C10-C11-S15-O16 43°; C11-S15-C18-S19 174°; S15-C18-S19-H46 -58°; C2 on C4 equatorial; C9 on C8 equatorial; N20 on C21 equatorial; C7 on C8 equatorial; C12 on C11 equatorial; S15 on C11 axial; C4 on C21 equatorial; hydrogen bond N20-H···O3 2.20 Å | 0.00 |
| 2 | C1-C2-C4-C5 58°; C10-C11-C12-C13 -64°; C10-C11-S15-O16 67°; C11-S15-C18-S19 179°; S15-C18-S19-H46 -58°; C2 on C4 equatorial; C9 on C8 equatorial; N20 on C21 equatorial; C7 on C8 equatorial; C12 on C11 equatorial; S15 on C11 axial; C4 on C21 equatorial; hydrogen bond N20-H···O3 2.11 Å | 0.08 |
| 3 | C1-C2-C4-C5 80°; C10-C11-C12-C13 -66°; C10-C11-S15-O16 -27°; C11-S15-C18-S19 176°; S15-C18-S19-H46 -62°; C2 on C4 equatorial; C9 on C8 equatorial; N20 on C21 equatorial; C7 on C8 equatorial; C12 on C11 equatorial; S15 on C11 axial; C4 on C21 equatorial | 4.82 |
| 4 | C1-C2-C4-C5 -30°; C10-C11-C12-C13 168°; C10-C11-S15-O16 -86°; C11-S15-C18-S19 -175°; S15-C18-S19-H46 55°; C2 on C4 equatorial; C9 on C8 equatorial; N20 on C21 equatorial; C7 on C8 equatorial; C12 on C11 equatorial; S15 on C11 axial; C4 on C21 equatorial; hydrogen bond N20-H···O3 2.15 Å | 6.95 |
| 5 | C1-C2-C4-C5 59°; C10-C11-C12-C13 -66°; C10-C11-S15-O16 42°; C11-S15-C18-S19 -102°; S15-C18-S19-H46 101°; C2 on C4 equatorial; C9 on C8 equatorial; N20 on C21 equatorial; C7 on C8 equatorial; C12 on C11 equatorial; S15 on C11 axial; C4 on C21 equatorial; hydrogen bond N20-H···O3 2.12 Å | 10.24 |

### CC(=O)[C@H]1CCC[C@H]2CC[C@@H]21

| conformer | shape | ΔE (kJ/mol) |
| --- | --- | --- |
| 1 | C1-C2-C4-C5 174°; C2 on C4 equatorial; C9 on C8 equatorial; C10 on C11 equatorial | 0.00 |
| 2 | C1-C2-C4-C5 68°; C2 on C4 equatorial; C9 on C8 equatorial; C10 on C11 equatorial | 2.15 |
| 3 | C1-C2-C4-C5 -46°; C2 on C4 equatorial; C9 on C8 equatorial; C10 on C11 equatorial | 4.41 |
| 4 | C1-C2-C4-C5 176° | 14.93 |
| 5 | C1-C2-C4-C5 87° | 17.09 |